**Conformers (computed, isolated molecules, atoms numbered as in the SMILES, hydrogens last, from a machine-learned potential, ±0.4 kJ/mol)**

**COc1nnsc1N(O)[Si](C)(C)CBr**

{"conformer": "1", "shape": "C1-O2-C3-N4 -3°; S6-C7-N8-O9 23°; C7-N8-O9-H18 88°; C7-N8-Si10-C11 170°; N8-Si10-C13-Br14 -47°", "delta_e_kj_per_mol": 0.00}
{"conformer": "2", "shape": "C1-O2-C3-N4 -5°; S6-C7-N8-O9 22°; C7-N8-O9-H18 -114°; C7-N8-Si10-C11 -68°; N8-Si10-C13-Br14 -56°", "delta_e_kj_per_mol": 1.11}
{"conformer": "3", "shape": "C1-O2-C3-N4 5°; S6-C7-N8-O9 -31°; C7-N8-O9-H18 107°; C7-N8-Si10-C11 -44°; N8-Si10-C13-Br14 54°", "delta_e_kj_per_mol": 1.22}
{"conformer": "4", "shape": "C1-O2-C3-N4 1°; S6-C7-N8-O9 0°; C7-N8-O9-H18 -100°; C7-N8-Si10-C11 88°; N8-Si10-C13-Br14 180°", "delta_e_kj_per_mol": 5.05}
{"conformer": "5", "shape": "C1-O2-C3-N4 1°; S6-C7-N8-O9 -4°; C7-N8-O9-H18 -97°; C7-N8-Si10-C11 -28°; N8-Si10-C13-Br14 -179°", "delta_e_kj_per_mol": 5.46}

**FC(F)c1ncnc2ccccc12**

{"conformer": "1", "shape": "F1-C2-C4-N5 -121°", "delta_e_kj_per_mol": 0.00}
{"conformer": "2", "shape": "F1-C2-C4-N5 -1°", "delta_e_kj_per_mol": 13.15}

**O=C(NCO)c1nnc2nc(S)c(Cl)nc2n1**

{"conformer": "1", "shape": "O1-C2-N3-C4 -5°; C2-N3-C4-O5 -65°; N3-C4-O5-H21 69°; O1-C2-C6-N7 172°; N10-C11-S12-H22 0°", "delta_e_kj_per_mol": 0.00}
{"conformer": "2", "shape": "O1-C2-N3-C4 4°; C2-N3-C4-O5 65°; N3-C4-O5-H21 -69°; O1-C2-C6-N7 6°; N10-C11-S12-H22 0°", "delta_e_kj_per_mol": 2.86}
{"conformer": "3", "shape": "O1-C2-N3-C4 3°; C2-N3-C4-O5 65°; N3-C4-O5-H21 -69°; O1-C2-C6-N7 -175°; N10-C11-S12-H22 -180°", "delta_e_kj_per_mol": 6.55}
{"conformer": "4", "shape": "O1-C2-N3-C4 -5°; C2-N3-C4-O5 -66°; N3-C4-O5-H21 70°; O1-C2-C6-N7 -10°; N10-C11-S12-H22 -180°", "delta_e_kj_per_mol": 10.00}

**CO[C@H]1CCC[C@@]2(C(=O)C3CCCCC3)CCCC[C@@H]2C1**

{"conformer": "1", "shape": "C1-O2-C3-C4 66°; C6-C7-C8-O9 -128°; C7-C8-C10-C11 125°; C6 on C7 equatorial; C8 on C7 axial; C21 on C20 equatorial; C8 on C10 equatorial", "delta_e_kj_per_mol": 0.00}
{"conformer": "2", "shape": "C1-O2-C3-C4 167°; C6-C7-C8-O9 -131°; C7-C8-C10-C11 -133°", "delta_e_kj_per_mol": 17.97}
{"conformer": "3", "shape": "C1-O2-C3-C4 170°; C6-C7-C8-O9 -120°; C7-C8-C10-C11 -125°", "delta_e_kj_per_mol": 20.15}
{"conformer": "4", "shape": "C1-O2-C3-C4 160°; C6-C7-C8-O9 -132°; C7-C8-C10-C11 130°", "delta_e_kj_per_mol": 24.32}

**C=CCCC(=O)/C=C(/O)C#CC**

{"conformer": "1", "shape": "C1-C2-C3-C4 -116°; C2-C3-C4-C5 -69°; C3-C4-C5-O6 -7°; C4-C5-C7-C8 179°; C7-C8-O9-H21 -180°", "delta_e_kj_per_mol": 0.00}
{"conformer": "2", "shape": "C1-C2-C3-C4 -121°; C2-C3-C4-C5 180°; C3-C4-C5-O6 97°; C4-C5-C7-C8 -4°; C7-C8-O9-H21 179°", "delta_e_kj_per_mol": 0.01}
{"conformer": "3", "shape": "C1-C2-C3-C4 -118°; C2-C3-C4-C5 -178°; C3-C4-C5-O6 1°; C4-C5-C7-C8 180°; C7-C8-O9-H21 -180°", "delta_e_kj_per_mol": 0.77}
{"conformer": "4", "shape": "C1-C2-C3-C4 -117°; C2-C3-C4-C5 -178°; C3-C4-C5-O6 2°; C4-C5-C7-C8 -1°; C7-C8-O9-H21 180°", "delta_e_kj_per_mol": 0.85}
{"conformer": "5", "shape": "C1-C2-C3-C4 0°; C2-C3-C4-C5 -180°; C3-C4-C5-O6 0°; C4-C5-C7-C8 -180°; C7-C8-O9-H21 180°", "delta_e_kj_per_mol": 1.14}

**OB(O)C#CCOc1ccccc1**

{"conformer": "1", "shape": "H14-O1-B2-O3 180°; O1-B2-O3-H15 0°; C5-C6-O7-C8 73°; C6-O7-C8-C9 -2°", "delta_e_kj_per_mol": 0.00}
{"conformer": "2", "shape": "H14-O1-B2-O3 -179°; O1-B2-O3-H15 0°; C5-C6-O7-C8 -72°; C6-O7-C8-C9 1°", "delta_e_kj_per_mol": 3.13}
{"conformer": "3", "shape": "H14-O1-B2-O3 -180°; O1-B2-O3-H15 -180°; C5-C6-O7-C8 -72°; C6-O7-C8-C9 -178°", "delta_e_kj_per_mol": 3.49}
{"conformer": "4", "shape": "H14-O1-B2-O3 0°; O1-B2-O3-H15 -179°; C5-C6-O7-C8 -180°; C6-O7-C8-C9 -178°", "delta_e_kj_per_mol": 6.38}